# Computed enthalpies of isomers of C15H13NO (gas phase, 298.15 K, from a machine-learned potential, ±3 kJ/mol)

| isomer | ΔH relative to the lowest isomer listed (kJ/mol) |
| --- | --- |
| CC(=O)[C@H]1C=C[C@@H](c2ccc(C#N)cc2)C=C1 | 0.0 |
| c1coc([C@H]2C=C[C@@H](c3ccncc3)C=C2)c1 | 61.5 |
| c1ccc(O[C@@H]2[C@@H]3[C@H](c4ccncc4)[C@H]23)cc1 | 160.6 |